Vibrations of CC(=O)[C@]12CCCCC[C@@]1(NN)C[C@H](C)C2, C13H24N2O (computed, isolated molecules, harmonic)

Harmonic vibrations (cm^-1): 26, 85, 115, 140, 151, 155, 185, 196, 214, 225, 236, 258, 286, 300, 310, 328, 333, 361, 381, 426, 434, 443, 490, 518, 549, 580, 615, 635, 676, 764, 804, 826, 839, 843, 875, 898, 902, 938, 944, 973, 975, 980, 991, 1015, 1038, 1057, 1066, 1086, 1104, 1119, 1133, 1144, 1157, 1168, 1173, 1202, 1222, 1243, 1246, 1256, 1276, 1294, 1305, 1312, 1314, 1337, 1350, 1357, 1359, 1376, 1388, 1392, 1397, 1400, 1412, 1414, 1467, 1482, 1488, 1491, 1493, 1495, 1502, 1504, 1507, 1513, 1516, 1523, 1673, 1742, 3024, 3025, 3026, 3026, 3032, 3037, 3040, 3050, 3051, 3061, 3072, 3075, 3077, 3082, 3089, 3100, 3102, 3105, 3118, 3122, 3162, 3466, 3514, 3577
Zero-point energy: 228.4 kcal/mol
Entropy at 298.15 K (vibrations below 60 cm^-1 counted as 60): 519.3 J/(mol K)
Rotational constants (GHz): 0.595, 0.506, 0.459